Electron affinities of radicals, computed (gas phase, 298.15 K, ±2 kJ/mol)

| radical | anion | electron affinity (kJ/mol) |
| --- | --- | --- |
| C=C[CH]C(=O)C=CCS | C=C[CH-]C(=O)C=CCS | 204 |
| C=CCC(=O)C=CC[S] | C=CCC(=O)C=CC[S-] | 256 |
| CSc1cc([NH])no1 | CSc1cc([NH-])no1 | 201 |
| N#C[CH]C1CCOC1=O | N#C[CH-]C1CCOC1=O | 193 |
| N#CC[C]1CCOC1=O | N#CC[C-]1CCOC1=O | 216 |
| COc1ccc2c(c1)[N]C([N+](=O)[O-])=N2 | COc1ccc2nc([N+](=O)[O-])[n-]c2c1 | 358 |